Proton affinities of C=COCC=Cc1ccc([N+](=O)[O-])cc1, computed (gas phase, 298.15 K, machine-learned potential, ±0.6 kcal/mol)

ion formed	atom	proton affinity (kcal/mol)
C=C[OH+]CC=Cc1ccc([N+](=O)[O-])cc1	O	185.7